Conformers of C[S@](=O)[C@@H](C=O)CC(=O)O, computed (isolated molecules, atoms numbered as in the SMILES, hydrogens last, from a machine-learned potential, ±0.1 kcal/mol)

conformer	shape	relative energy (kcal/mol)
1	C1-S2-C4-C5 -69°; S2-C4-C5-O6 101°; S2-C4-C7-C8 161°; C4-C7-C8-O9 0°; C7-C8-O10-H18 -180°	0.00
2	C1-S2-C4-C5 -67°; S2-C4-C5-O6 7°; S2-C4-C7-C8 155°; C4-C7-C8-O9 -3°; C7-C8-O10-H18 179°	1.43
3	C1-S2-C4-C5 159°; S2-C4-C5-O6 121°; S2-C4-C7-C8 169°; C4-C7-C8-O9 -19°; C7-C8-O10-H18 179°	1.65
4	C1-S2-C4-C5 -49°; S2-C4-C5-O6 121°; S2-C4-C7-C8 82°; C4-C7-C8-O9 28°; C7-C8-O10-H18 -179°	1.82
5	C1-S2-C4-C5 -60°; S2-C4-C5-O6 -7°; S2-C4-C7-C8 97°; C4-C7-C8-O9 117°; C7-C8-O10-H18 -1°; hydrogen bond O10-H···O3 1.71 Å	1.92